Isomers (computed, gas phase, 298.15 K)

C3H7NO4 (±0.016 eV)

isomer                    enthalpy above the lowest of these (eV)
NCOC(=O)COO               0.000
C[C@@H](O)CO[N+](=O)[O-]  1.372

C10H12O (±0.009 eV)

isomer                       enthalpy above the lowest of these (eV)
C#C[C@H]1C=C[C@H](CCO)C=C1   0.020
C#C[C@H]1C=C[C@@H](CCO)C=C1  0.000

C10H10O3 (±0.02 eV)

isomer                      enthalpy above the lowest of these (eV)
COc1ccc2cc(CO)oc2c1         0.915
COC(=O)Cc1cccc(C=O)c1       0.000
CC#C[C@@H](O)C(=O)Cc1ccco1  2.547

C11H9NO4 (±0.03 eV)

isomer                              enthalpy above the lowest of these (eV)
COc1ccc(-c2ccc([N+](=O)[O-])o2)cc1  4.285
CC(=O)Oc1cc(Oc2ccccc2)on1           2.300
O=C(O)N(Oc1ccccc1)c1ccco1           2.584
N#Cc1ccc(COC(=O)CC(=O)O)cc1         0.000

C15H30N2 (±0.012 eV)

isomer                                    enthalpy above the lowest of these (eV)
CC(C)(C)[C@@H]1CC[C@@H]2CCNCNC[C@H]2CC1   0.004
CC(C)(C)[C@@H]1CC[C@H]2CCNCNC[C@H]2CC1    0.009
CC(C)(C)[C@@H]1CC[C@@H]2CCNCNC[C@@H]2CC1  0.027
CC(C)(C)[C@@H]1CC[C@H]2CCNCNC[C@@H]2CC1   0.000

C6H14OSi (±0.016 eV)

isomer                     enthalpy above the lowest of these (eV)
CC(C)(C)C[SiH2]C=O         0.000
C=CC[SiH2]CCOC             0.605
COC[C@@H]1CC[C@@H]1[SiH3]  1.136

C7H8F2O (±0.009 eV)

isomer                enthalpy above the lowest of these (eV)
O=C/C(=C/C(F)F)C1CC1  0.000
O=C/C(=C\C(F)F)C1CC1  0.083

C12H10ClF3O (±0.012 eV)

isomer                                 enthalpy above the lowest of these (eV)
O=C[C@@H](/C=C/c1ccc(C(F)(F)F)cc1)CCl  0.000
O=C[C@@H](/C=C\c1ccc(C(F)(F)F)cc1)CCl  0.064